Enthalpies of isomers (computed, gas phase, 298.15 K)

C7H11NO3 (±0.5 kcal/mol)

isomer: enthalpy above the lowest of these (kcal/mol)
O=[N+]([O-])[C@@H]1C[C@@H](C2CC2)CO1: 103.9
CC(=O)[C@@H]1CCC[C@H]1[N+](=O)[O-]: 74.9
N#C[C@@](O)(CCCO)[C@H]1CO1: 57.3
CC(=O)ON1CC[C@@H](C=O)C1: 55.1
C=C[C@@H](N/C=C\O)OC(C)=O: 41.0
CO[C@@](O)(CC#N)CC(C)=O: 26.3
CC(=O)CCC(=O)CC(N)=O: 1.8
CC(=O)N/C=C(/C)CC(=O)O: 0.0

C6H8F3NO2 (±0.2 kcal/mol)

COC/N=C\C=C/OC(F)(F)F: 4.4
COC/N=C\C=C\OC(F)(F)F: 3.7
COC/N=C/C=C\OC(F)(F)F: 0.4
COC/N=C/C=C/OC(F)(F)F: 0.0

C9H12OSi (±0.5 kcal/mol)

[SiH3]CO/C=C/c1ccccc1: 34.4
O[C@@H]([SiH3])/C=C/c1ccccc1: 27.2
CC(=O)[SiH2]Cc1ccccc1: 9.0
O=C(C[SiH3])Cc1ccccc1: 7.4
C=CCO[SiH2]c1ccccc1: 0.0

C10H13NO2 (±0.2 kcal/mol)

CO/C(Cc1ccccc1)=N\CO: 3.4
CO/C(Cc1ccccc1)=N/CO: 0.0

C13H14N4O (±0.8 kcal/mol)

c1ccc(CN2c3nnoc3[C@@H]3NCC[C@@H]32)cc1: 80.9
O=C(NC1CCCC1)c1cnnc2ccncc12: 34.3
NNc1cccc(NC(=O)Nc2ccccc2)c1: 20.3
CN(C)c1cc(-c2ccccc2)nc(C(N)=O)n1: 0.0

C6H8ClNO (±0.4 kcal/mol)

C#CN1CCO[C@@H](Cl)C1: 48.4
C#CCC(=O)N(C)CCl: 26.8
C=C(C)[C@@H]1NC(=O)[C@H]1Cl: 8.5
N#CCC[C@@H](C=O)CCl: 0.0

C6H10N2O4 (±0.2 kcal/mol)

COCC(=O)O/N=C/NC(C)=O: 3.4
COCC(=O)O/N=C\NC(C)=O: 0.0

C5H8BrF3O2S (±0.2 kcal/mol)

C[S@@](=O)[C@H](Br)CCOC(F)(F)F: 0.7
C[S@@](=O)[C@@H](Br)CCOC(F)(F)F: 0.0